Calculated conformers (gas phase, atoms numbered as in the SMILES, hydrogens last, machine-learned potential, ±0.4 kJ/mol)

**N[C@H]1C=C1c1ccccc1**

conformer,shape,energy above the lowest (kJ/mol)
1,H11-N1-C2-C3 -26°; C3-C4-C5-C6 -6°,0.0
2,H11-N1-C2-C3 -156°; C3-C4-C5-C6 0°,1.7

**COBCCC(=O)O**

conformer,shape,energy above the lowest (kJ/mol)
1,C1-O2-B3-C4 179°; O2-B3-C4-C5 -32°; B3-C4-C5-C6 -58°; C4-C5-C6-O7 6°; C5-C6-O8-H17 -179°,0.0
2,C1-O2-B3-C4 -178°; O2-B3-C4-C5 21°; B3-C4-C5-C6 62°; C4-C5-C6-O7 1°; C5-C6-O8-H17 180°,0.2
3,C1-O2-B3-C4 179°; O2-B3-C4-C5 -3°; B3-C4-C5-C6 -59°; C4-C5-C6-O7 152°; C5-C6-O8-H17 -178°,7.0
4,C1-O2-B3-C4 -180°; O2-B3-C4-C5 1°; B3-C4-C5-C6 179°; C4-C5-C6-O7 -96°; C5-C6-O8-H17 -177°,7.3
5,C1-O2-B3-C4 -177°; O2-B3-C4-C5 42°; B3-C4-C5-C6 53°; C4-C5-C6-O7 -10°; C5-C6-O8-H17 -1°,17.9

**C=CCC1=CCC1**

conformer,shape,energy above the lowest (kJ/mol)
1,C1-C2-C3-C4 -115°; C2-C3-C4-C5 -117°,0.0
2,C1-C2-C3-C4 13°; C2-C3-C4-C5 -111°,1.3
3,C1-C2-C3-C4 121°; C2-C3-C4-C5 -123°,2.0

**O=C(CCO)C(=O)C(F)F**

conformer,shape,energy above the lowest (kJ/mol)
1,O1-C2-C3-C4 -3°; C2-C3-C4-O5 65°; C3-C4-O5-H15 -72°; O1-C2-C6-O7 -160°; C2-C6-C8-F9 -176°; hydrogen bond O5-H···O1 2.27 Å,0.0
2,O1-C2-C3-C4 4°; C2-C3-C4-O5 -65°; C3-C4-O5-H15 70°; O1-C2-C6-O7 -178°; C2-C6-C8-F9 -61°; hydrogen bond O5-H···O1 2.25 Å,3.5
3,O1-C2-C3-C4 83°; C2-C3-C4-O5 52°; C3-C4-O5-H15 53°; O1-C2-C6-O7 -167°; C2-C6-C8-F9 -172°,5.4
4,O1-C2-C3-C4 19°; C2-C3-C4-O5 72°; C3-C4-O5-H15 -163°; O1-C2-C6-O7 -163°; C2-C6-C8-F9 68°,6.9
5,O1-C2-C3-C4 -1°; C2-C3-C4-O5 179°; C3-C4-O5-H15 -180°; O1-C2-C6-O7 158°; C2-C6-C8-F9 176°,7.6